## Bonds broken and formed, calculated (gas phase, 298.15 K, bond dissociation enthalpies in kJ/mol, from a machine-learned potential, ±1.8 kJ/mol)

O=CC(O)Cl + F -> O=C(F)C(O)Cl + [H][H]: ΔH 21.4 kJ/mol
  broken: C-H in O=CC(O)Cl 390.7, F-H in F 570.3
  formed: C-F in O=C(F)C(O)Cl 504.2, H-H in [H][H] 435.4

C=CCCC(=O)Br + ClCl -> O=C(Br)CCl + C=CCCl: ΔH -66.6 kJ/mol
  broken: C-C in C=CCCC(=O)Br 297.6, Cl-Cl in ClCl 242.0
  formed: C-Cl in O=C(Br)CCl 315.8, C-Cl in C=CCCl 290.4

NCC1CCO1 + F -> NCF + C1COC1: ΔH 42.2 kJ/mol
  broken: C-C in NCC1CCO1 344.4, F-H in F 570.3
  formed: C-F in NCF 475.2, C-H in C1COC1 397.3

CCOC + OO -> CO + COCO: ΔH -218.4 kJ/mol
  broken: C-C in CCOC 364.9, O-O in OO 209.5
  formed: C-O in CO 384.1, C-O in COCO 408.7